**Bond dissociation enthalpies of COC(=O)c1cccnc1SC, computed (gas phase, 298.15 K, ±2 kJ/mol)**

bond	radicals formed	bond dissociation enthalpy (kJ/mol)
C-S	COC(=O)c1cccnc1[S] + [CH3]	307.4
C-S	COC(=O)c1[c]nccc1 + C[S]	348.5
C-O	[CH3] + CSc1ncccc1C([O])=O	364.8
C-H	[CH2]Sc1ncccc1C(=O)OC + [H]	398.2
C-H	[CH2]OC(=O)c1cccnc1SC + [H]	415.3
C-O	C[O] + CSc1ncccc1[C]=O	415.6
C-C	CO[C]=O + CSc1[c]cccn1	443.5
C-H	COC(=O)c1cc[c]nc1SC + [H]	447.8
C-H	COC(=O)c1[c]ccnc1SC + [H]	472.3
C-H	COC(=O)c1c[c]cnc1SC + [H]	478.4